Reaction enthalpies from bond strengths (calculated, isolated molecules, 298.15 K, bond dissociation enthalpies in kcal/mol, ±0.5 kcal/mol):

C1=C(C2CO2)C1 + bromine (BrBr) → hydrogen bromide (Br) + BrC1C=C1C1CO1
Broken: H-C in C1=C(C2CO2)C1 99.7, Br-Br in bromine (BrBr) 46.0
Formed: H-Br in hydrogen bromide (Br) 87.2, C-Br in BrC1C=C1C1CO1 74.7
ΔH = 145.7 - 161.9 = -16.2 kcal/mol